## Calculated isomers (gas phase, 298.15 K)

### C9H19O2P (±0.5 kcal/mol)

| isomer | relative enthalpy (kcal/mol) |
| --- | --- |
| CP(C)C[C@H](C(=O)O)C(C)(C)C | 0.0 |
| CP(C)CC(=O)OCC(C)(C)C | 4.6 |
| CCCC(=O)O[C@H](C)CP(C)C | 6.7 |
| CC(=O)O[C@H](CC(C)C)P(C)C | 7.7 |
| CC(C)CC(=O)C[C@H](O)P(C)C | 19.8 |
| CP(C)C[C@H](O)[C@@H](O)C1CCC1 | 38.1 |
| CO[C@](O)(CP(C)C)C1CCC1 | 40.5 |
| COC[P@](C)[C@H]1CCCCCO1 | 47.6 |
| C=C(C)C(CP(C)C)(OC)OC | 48.1 |
| C=CCC(CP(C)C)(OC)OC | 51.1 |
| C=CCCC(OC)(OC)P(C)C | 56.7 |

### C12H16ClN3O (±0.7 kcal/mol)

| isomer | relative enthalpy (kcal/mol) |
| --- | --- |
| CC(=O)Nc1nc2c(c(Cl)c1N)CCCCC2 | 0.0 |
| NCc1cnc(Cl)c(O)c1/C=C\[C@H]1CCCN1 | 46.0 |
| C[C@H]1CCCc2cc(Cl)c(/C=N/O)c(NN)c21 | 77.3 |
| CCO[C@]1(Cc2ccnnn2)[C@@H](Cl)[C@@H]2CC[C@@H]21 | 111.3 |

### C11H13ClO (±0.6 kcal/mol)

| isomer | relative enthalpy (kcal/mol) |
| --- | --- |
| CC(C)(C)c1ccccc1C(=O)Cl | 0.0 |
| CC(=O)C[C@H](CCl)c1ccccc1 | 0.3 |
| CC(=O)[C@H](Cl)CCc1ccccc1 | 0.9 |
| Cc1ccc(C[C@H](Cl)CC=O)cc1 | 4.0 |
| Cc1ccc([C@H](CCl)CC=O)cc1 | 5.4 |
| OCC/C=C/c1cccc(CCl)c1 | 16.3 |
| Cc1ccc([C@H](Cl)C[C@H]2CO2)cc1 | 26.9 |
| Clc1ccc(CCC[C@H]2CO2)cc1 | 29.2 |

### C7H10ClN (±0.19 kcal/mol)

| isomer | relative enthalpy (kcal/mol) |
| --- | --- |
| CC#CCN(C)/C=C/Cl | 0.0 |
| CC#CCN(C)/C=C\Cl | 2.5 |

### C7H6F3N3O3 (±0.7 kcal/mol)

| isomer | relative enthalpy (kcal/mol) |
| --- | --- |
| NNc1ccc(C(=O)O)c(OC(F)(F)F)n1 | 0.0 |
| COC(=O)c1nnc(OC(F)(F)F)cc1N | 11.7 |
| CC(=O)c1nnc(CO)nc1OC(F)(F)F | 29.9 |
| O=C(Oc1cnn[nH]1)[C@H]1C[C@@H]1OC(F)(F)F | 42.4 |
| COCC(=O)c1nnncc1OC(F)(F)F | 71.5 |

### C9H11NO (±0.2 kcal/mol)

| isomer | relative enthalpy (kcal/mol) |
| --- | --- |
| C=C(/C=C/CC(C)=O)CC#N | 0.0 |
| C=C(/C=C\CC(C)=O)CC#N | 3.5 |

### C7H12FN3O4 (±0.2 kcal/mol)

| isomer | relative enthalpy (kcal/mol) |
| --- | --- |
| CC(=O)N[C@H]1C[C@@H]([N+](=O)[O-])[C@H](NO)[C@H]1F | 0.0 |
| CC(=O)N[C@H]1C[C@H]([N+](=O)[O-])[C@H](NO)[C@@H]1F | 1.3 |
| CC(=O)N[C@H]1C[C@H]([N+](=O)[O-])[C@@H](NO)[C@H]1F | 1.3 |
| CC(=O)N[C@H]1C[C@H]([N+](=O)[O-])[C@H](NO)[C@H]1F | 1.9 |

### C6H9BF2O3 (±0.2 kcal/mol)

| isomer | relative enthalpy (kcal/mol) |
| --- | --- |
| O=C1[C@H](B(O)O)CC[C@H]1C(F)F | 0.0 |
| O=C1[C@H](B(O)O)CC[C@@H]1C(F)F | 0.4 |